Conformers (calculated, gas phase, atoms numbered as in the SMILES, hydrogens last, from a machine-learned potential, ±0.1 kcal/mol):

N#C[C@H](CCC[C@H]1CSCC[C@@H]2ONC[C@@H]12)Sc1nnns1

conformer	shape	relative energy (kcal/mol)
1	C2-C3-C4-C5 174°; C3-C4-C5-C6 -71°; C4-C5-C6-C7 168°; C5-C6-C7-C8 60°; C2-C3-S17-C18 -138°	0.00
2	C2-C3-C4-C5 169°; C3-C4-C5-C6 -179°; C4-C5-C6-C7 172°; C5-C6-C7-C8 54°; C2-C3-S17-C18 -75°	1.86
3	C2-C3-C4-C5 168°; C3-C4-C5-C6 175°; C4-C5-C6-C7 59°; C5-C6-C7-C8 52°; C2-C3-S17-C18 -73°	2.35
4	C2-C3-C4-C5 -67°; C3-C4-C5-C6 -101°; C4-C5-C6-C7 167°; C5-C6-C7-C8 55°; C2-C3-S17-C18 -167°	2.36
5	C2-C3-C4-C5 62°; C3-C4-C5-C6 58°; C4-C5-C6-C7 60°; C5-C6-C7-C8 72°; C2-C3-S17-C18 -154°	2.67

N#C[C@H](CCC[C@@H]1CSCC[C@H]2ONC[C@H]12)Sc1nnns1

conformer	shape	relative energy (kcal/mol)
1	C2-C3-C4-C5 171°; C3-C4-C5-C6 -177°; C4-C5-C6-C7 -177°; C5-C6-C7-C8 -61°; C2-C3-S17-C18 -71°	0.00
2	C2-C3-C4-C5 58°; C3-C4-C5-C6 61°; C4-C5-C6-C7 -97°; C5-C6-C7-C8 -78°; C2-C3-S17-C18 59°	1.60
3	C2-C3-C4-C5 51°; C3-C4-C5-C6 58°; C4-C5-C6-C7 -178°; C5-C6-C7-C8 -53°; C2-C3-S17-C18 -75°	2.01
4	C2-C3-C4-C5 62°; C3-C4-C5-C6 70°; C4-C5-C6-C7 100°; C5-C6-C7-C8 -62°; C2-C3-S17-C18 -72°	2.08
5	C2-C3-C4-C5 56°; C3-C4-C5-C6 174°; C4-C5-C6-C7 -178°; C5-C6-C7-C8 -55°; C2-C3-S17-C18 59°	3.94

N#C[C@H](CCO)[C@](C=O)(c1csnn1)c1ncon1

conformer	shape	relative energy (kcal/mol)
1	C2-C3-C4-C5 59°; C3-C4-C5-O6 58°; C4-C5-O6-H25 -177°; C2-C3-C7-C8 -169°; C3-C7-C8-O9 12°	0.00
2	C2-C3-C4-C5 69°; C3-C4-C5-O6 -177°; C4-C5-O6-H25 -66°; C2-C3-C7-C8 -168°; C3-C7-C8-O9 11°	0.94
3	C2-C3-C4-C5 69°; C3-C4-C5-O6 -178°; C4-C5-O6-H25 180°; C2-C3-C7-C8 -167°; C3-C7-C8-O9 12°	1.03
4	C2-C3-C4-C5 68°; C3-C4-C5-O6 179°; C4-C5-O6-H25 69°; C2-C3-C7-C8 -168°; C3-C7-C8-O9 12°	1.21
5	C2-C3-C4-C5 81°; C3-C4-C5-O6 65°; C4-C5-O6-H25 -173°; C2-C3-C7-C8 -60°; C3-C7-C8-O9 -15°	2.14

N#C[C@H](CCO)c1ccccn1

conformer	shape	relative energy (kcal/mol)
1	C2-C3-C4-C5 -178°; C3-C4-C5-O6 -50°; C4-C5-O6-H18 79°; C2-C3-C7-C8 27°; hydrogen bond O6-H···N12 2.08 Å	0.00
2	C2-C3-C4-C5 59°; C3-C4-C5-O6 59°; C4-C5-O6-H18 -173°; C2-C3-C7-C8 14°	2.18
3	C2-C3-C4-C5 58°; C3-C4-C5-O6 59°; C4-C5-O6-H18 -172°; C2-C3-C7-C8 -117°	3.06
4	C2-C3-C4-C5 -48°; C3-C4-C5-O6 -76°; C4-C5-O6-H18 58°; C2-C3-C7-C8 -113°; hydrogen bond O6-H···N12 1.90 Å	3.08
5	C2-C3-C4-C5 177°; C3-C4-C5-O6 -57°; C4-C5-O6-H18 -179°; C2-C3-C7-C8 -117°	3.14

N#C[C@H](CCc1ccc[nH]1)c1cnc2c(c1)CCNC2

conformer	shape	relative energy (kcal/mol)
1	C2-C3-C4-C5 54°; C3-C4-C5-C6 51°; C4-C5-C6-C7 79°; C2-C3-C11-C12 -149°	0.00
2	C2-C3-C4-C5 -45°; C3-C4-C5-C6 -53°; C4-C5-C6-C7 -72°; C2-C3-C11-C12 -175°	0.40
3	C2-C3-C4-C5 -180°; C3-C4-C5-C6 -58°; C4-C5-C6-C7 -50°; C2-C3-C11-C12 -131°	1.08
4	C2-C3-C4-C5 60°; C3-C4-C5-C6 59°; C4-C5-C6-C7 -104°; C2-C3-C11-C12 -153°	1.25
5	C2-C3-C4-C5 59°; C3-C4-C5-C6 59°; C4-C5-C6-C7 -101°; C2-C3-C11-C12 38°	1.60

N#C[C@H](CCc1cnncn1)c1cc(/C=N/O)ccn1

conformer	shape	relative energy (kcal/mol)
1	C2-C3-C4-C5 -178°; C3-C4-C5-C6 81°; C4-C5-C6-C7 -125°; C2-C3-C12-C13 58°; C13-C14-C15-N16 3°	0.00
2	C2-C3-C4-C5 -177°; C3-C4-C5-C6 83°; C4-C5-C6-C7 -131°; C2-C3-C12-C13 50°; C13-C14-C15-N16 -180°	0.41
3	C2-C3-C4-C5 179°; C3-C4-C5-C6 -59°; C4-C5-C6-C7 149°; C2-C3-C12-C13 30°; C13-C14-C15-N16 177°	0.94
4	C2-C3-C4-C5 -62°; C3-C4-C5-C6 -78°; C4-C5-C6-C7 148°; C2-C3-C12-C13 -147°; C13-C14-C15-N16 -177°	1.29
5	C2-C3-C4-C5 166°; C3-C4-C5-C6 69°; C4-C5-C6-C7 79°; C2-C3-C12-C13 -92°; C13-C14-C15-N16 -178°	1.99